## Isomers (calculated, isolated molecules, 298.15 K, ±0.9 kJ/mol)

### C9H16OSi

| isomer | ΔH relative to the lowest isomer listed (kJ/mol) |
| --- | --- |
| C=C[C@H]([SiH3])OC/C=C/C1CC1 | 0.0 |
| C=C[C@H]([SiH3])OC/C=C\C1CC1 | 8.6 |

### C13H18

| isomer | ΔH relative to the lowest isomer listed (kJ/mol) |
| --- | --- |
| C#CC/C=C/C=C/C=C/C(C)(C)C | 0.0 |
| C#CC/C=C/C=C\C=C\C(C)(C)C | 4.7 |
| C#CC/C=C/C=C/C=C\C(C)(C)C | 16.4 |
| C#CC/C=C/C=C\C=C/C(C)(C)C | 23.2 |